**Reaction thermochemistry (computed, gas phase, 298.15 K, machine-learned potential, ±3 kJ/mol)**

reaction	type	reaction enthalpy (kJ/mol)
C=CC1CCN(C(=O)O)C(=O)C1 + water (O) → O=C(O)N1CCC(CCO)CC1=O	addition of water to the C=C bond	-32
C=CC1CCN(C(=O)O)C(=O)C1 + methanol (CO) → C=CC1CCN(C(=O)OC)C(=O)C1 + water (O)	esterification with methanol	15
C=CC1CCN(C(=O)O)C(=O)C1 + water (O) → CC(O)C1CCN(C(=O)O)C(=O)C1	addition of water to the C=C bond	-52
C=CC1CCN(C(=O)O)C(=O)C1 + chlorine (ClCl) → C=CC1CC(=O)N(C(=O)O)CC1Cl + hydrogen chloride (Cl)	chlorination of a saturated carbon	-117
C=CC1CCN(C(=O)O)C(=O)C1 + 1,3-butadiene (C=CC=C) → O=C(O)N1CCC(C2CC=CCC2)CC1=O	Diels-Alder reaction with 1,3-butadiene	-164
C=CC1CCN(C(=O)O)C(=O)C1 + chlorine (ClCl) → C=CC1CC(=O)N(C(=O)O)C(Cl)C1 + hydrogen chloride (Cl)	chlorination of a saturated carbon	-122
C=CC1CCN(C(=O)O)C(=O)C1 + methane (C) → ethylene (C=C) + CC1CCN(C(=O)O)C(=O)C1	exchange of groups with methane	18
C=CC1CCN(C(=O)O)C(=O)C1 + hydrogen ([H][H]) → CCC1CCN(C(=O)O)C(=O)C1	hydrogenation of the C=C bond	-128
CC(C)N1CCOC(Cl)C1 + chlorine (ClCl) → CC(C)(Cl)N1CCOC(Cl)C1 + hydrogen chloride (Cl)	chlorination of a saturated carbon	-144
CC(C)N1CCOC(Cl)C1 + methane (C) → ethane (CC) + CCN1CCOC(Cl)C1	exchange of groups with methane	15
CC(C)N1CCOC(Cl)C1 + water (O) → CC(C)N1CCOC(O)C1 + hydrogen chloride (Cl)	exchange of chlorine for hydroxyl	-2
CC(C)N1CCOC(Cl)C1 → CC(C)N1C=COCC1 + hydrogen chloride (Cl)	loss of hydrogen chloride	51
CC(C)N1CCOC(Cl)C1 + chlorine (ClCl) → CC(C)N1CC(Cl)OC(Cl)C1 + hydrogen chloride (Cl)	chlorination of a saturated carbon	-127